Conformers of O=C(OCF)OCCl, calculated (gas phase, atoms numbered as in the SMILES, hydrogens last, from a machine-learned potential, ±0.1 kcal/mol)

{"conformer": "1", "shape": "O1-C2-O3-C4 4°; C2-O3-C4-F5 84°; O1-C2-O6-C7 4°; C2-O6-C7-Cl8 84°", "delta_e_kcal_per_mol": 0.00}
{"conformer": "2", "shape": "O1-C2-O3-C4 5°; C2-O3-C4-F5 83°; O1-C2-O6-C7 0°; C2-O6-C7-Cl8 178°", "delta_e_kcal_per_mol": 2.03}
{"conformer": "3", "shape": "O1-C2-O3-C4 0°; C2-O3-C4-F5 -180°; O1-C2-O6-C7 5°; C2-O6-C7-Cl8 83°", "delta_e_kcal_per_mol": 2.04}
{"conformer": "4", "shape": "O1-C2-O3-C4 3°; C2-O3-C4-F5 86°; O1-C2-O6-C7 177°; C2-O6-C7-Cl8 -79°", "delta_e_kcal_per_mol": 3.28}
{"conformer": "5", "shape": "O1-C2-O3-C4 0°; C2-O3-C4-F5 -180°; O1-C2-O6-C7 0°; C2-O6-C7-Cl8 -180°", "delta_e_kcal_per_mol": 4.12}